# Electron affinities of radicals (computed, isolated molecules, 298.15 K, ±0.5 kcal/mol)

radical: anion | electron affinity (kcal/mol)
CCOC1=N[N]C=N1: CCOc1nc[n-]n1 | 68.2
CCOc1ncc([S])o1: CCOc1ncc([S-])o1 | 51.4